## Computed bonds broken and formed (isolated molecules, 298.15 K, bond dissociation enthalpies in kJ/mol, ±2 kJ/mol)

CC(=O)NC(O)C(=O)OCS + N → NS + COC(=O)C(O)NC(C)=O; broken S-C in CC(=O)NC(O)C(=O)OCS 309.7, N-H in N 448.6; formed S-N in NS 278.6, C-H in COC(=O)C(O)NC(C)=O 418.7; ΔH 758.3 - 697.3 = 61.0 kJ/mol